# Tautomeric equilibria (calculated, isolated molecules, 298.15 K, ±0.5 kcal/mol)

tautomer A: tautomer B | ΔH (A to B) (kcal/mol) | ΔG (A to B) (kcal/mol)
CC(=O)c1cc(C(N)=O)[nH]n1: CC(=O)C1=CC(C(=N)O)N=N1 | 45.3 | 46.0
CC(=O)c1cc(C(N)=O)[nH]n1: CC(O)=C1C=C(C(N)=O)N=N1 | 20.7 | 21.6
CC(=O)c1cc(C(N)=O)[nH]n1: C=C(O)C1=CC(C(=N)O)N=N1 | 54.1 | 55.4
CC(=O)c1cc(C(N)=O)[nH]n1: CC(O)=C1C=C(C(=N)O)N=N1 | 33.4 | 34.7